Geometry (computed, gas phase, Å, at the energy minimum)

C#CC[C@H]1N[C@H]1SC, C6H9NS

17
C#CC[C@H]1N[C@H]1SC C6H9NS
C -2.3514 -1.6548 0.3944
C -1.9441 -0.5474 0.1472
C -1.4259 0.7797 -0.1815
C -0.2450 0.6981 -1.1140
N 0.5888 1.9012 -1.1815
C 1.1552 0.6740 -0.6194
S 1.5811 0.7755 1.1022
C 1.5704 -0.9917 1.4643
H -2.7210 -2.6236 0.6215
H -2.2120 1.3735 -0.6496
H -1.1195 1.2971 0.7270
H -0.4232 0.1587 -2.0370
H 0.9431 2.0530 -2.1175
H 1.8749 0.1321 -1.2223
H 1.8571 -1.1016 2.5072
H 2.2945 -1.5160 0.8439
H 0.5770 -1.4079 1.3150

Rotational constants (GHz): 2.205, 1.387, 0.958

N[C@H](c1csnn1)c1nsnc1O, C5H5N5OS2

18
N[C@H](c1csnn1)c1nsnc1O C5H5N5OS2
N -0.9682 1.5741 0.1649
C -0.5258 0.2798 0.7044
C 0.9722 0.3190 0.8691
C 1.8707 -0.6898 0.6436
S 3.4018 -0.1066 1.0289
N 2.8253 1.4075 1.4589
N 1.5461 1.4708 1.3234
C -0.9219 -0.8182 -0.2407
N -1.1584 -2.0435 0.1764
S -1.4599 -2.9483 -1.1514
N -1.3035 -1.7937 -2.2930
C -1.0078 -0.6771 -1.6689
O -0.8079 0.4614 -2.3299
H -1.9503 1.7151 0.3649
H -0.4483 2.3162 0.6184
H -0.9651 0.0599 1.6814
H 1.6736 -1.6880 0.2915
H -0.7726 1.1616 -1.6418

Rotational constants (GHz): 1.232, 0.407, 0.357

CC(C)[C@H]1C[C@H]1/C=C/c1ccccc1, C14H18

32
CC(C)[C@H]1C[C@H]1/C=C/c1ccccc1 C14H18
C -1.2258 -4.0224 0.3553
C -1.0098 -2.5134 0.3620
C -2.3293 -1.7668 0.2079
C -0.3085 -2.0965 1.6312
C 1.1815 -2.1529 1.7397
C 0.4834 -0.8079 1.7239
C 0.6365 0.0828 0.5648
C 0.6168 1.4197 0.6516
C 0.7652 2.3660 -0.4588
C 0.5113 3.7213 -0.2298
C 0.6247 4.6578 -1.2510
C 1.0021 4.2555 -2.5257
C 1.2687 2.9097 -2.7665
C 1.1541 1.9770 -1.7467
H -0.2805 -4.5542 0.4610
H -1.7014 -4.3464 -0.5706
H -1.8723 -4.3169 1.1840
H -0.3677 -2.2611 -0.4863
H -2.9907 -1.9946 1.0463
H -2.1690 -0.6891 0.1879
H -2.8413 -2.0579 -0.7094
H -0.8572 -2.3458 2.5330
H 1.7277 -2.4203 0.8449
H 1.6348 -2.4760 2.6644
H 0.4262 -0.2957 2.6751
H 0.7730 -0.3884 -0.4022
H 0.4621 1.8687 1.6281
H 0.2172 4.0406 0.7617
H 0.4189 5.6995 -1.0494
H 1.0952 4.9798 -3.3220
H 1.5735 2.5881 -3.7527
H 1.3803 0.9397 -1.9518

Rotational constants (GHz): 1.571, 0.273, 0.259

CC(C)[C@H]1C[C@@H]1/C=C\c1ccccc1, C14H18

32
CC(C)[C@H]1C[C@@H]1/C=C\c1ccccc1 C14H18
C -0.2266 3.5628 2.3101
C -0.5132 2.3852 1.3859
C -1.4756 2.7767 0.2712
C 0.7689 1.8401 0.8095
C 1.5922 0.8652 1.5876
C 0.8316 0.4038 0.3573
C 1.5792 0.0811 -0.8676
C 1.3856 -0.9626 -1.6879
C 0.4283 -2.0653 -1.5023
C 0.2141 -2.6656 -0.2574
C -0.6878 -3.7146 -0.1202
C -1.3891 -4.1861 -1.2246
C -1.1725 -3.6090 -2.4717
C -0.2667 -2.5652 -2.6083
H -1.1451 3.9488 2.7523
H 0.4467 3.2720 3.1161
H 0.2447 4.3757 1.7545
H -0.9732 1.5860 1.9771
H -2.4079 3.1713 0.6749
H -1.7090 1.9204 -0.3612
H -1.0303 3.5482 -0.3597
H 1.3200 2.5424 0.1917
H 1.2141 0.5449 2.5485
H 2.6684 0.9151 1.5112
H -0.0573 -0.1823 0.5463
H 2.3420 0.8013 -1.1473
H 1.9712 -0.9995 -2.5992
H 0.7775 -2.3239 0.5999
H -0.8352 -4.1707 0.8489
H -2.0893 -5.0022 -1.1171
H -1.7072 -3.9733 -3.3378
H -0.0987 -2.1205 -3.5807

Rotational constants (GHz): 1.375, 0.302, 0.293

O=Cc1ccnc(C(F)F)n1, C6H4F2N2O

15
O=Cc1ccnc(C(F)F)n1 C6H4F2N2O
O -3.0165 1.8870 -0.1820
C -2.3989 0.9979 0.3503
C -1.0093 0.6279 -0.0598
C -0.3560 1.2950 -1.0899
C 0.9265 0.8665 -1.3838
N 1.5127 -0.1339 -0.7152
C 0.7888 -0.6932 0.2488
C 1.4527 -1.8204 1.0019
F 0.7273 -2.9541 0.8631
F 1.4984 -1.5261 2.3212
N -0.4484 -0.3705 0.6193
H -2.8077 0.3945 1.1739
H -0.8421 2.1006 -1.6185
H 1.5100 1.3257 -2.1697
H 2.4625 -1.9969 0.6403

Rotational constants (GHz): 2.115, 0.703, 0.583